Bonds broken and formed (calculated, isolated molecules, 298.15 K, bond dissociation enthalpies in kcal/mol, ±0.6 kcal/mol):

C#CCCC(CC(C)C)SC + Br (hydrogen bromide) → CC(C)Br + C#CCCC(C)SC: ΔH 1.3 kcal/mol
  broken: C-C in C#CCCC(CC(C)C)SC 86.1, Br-H in Br (hydrogen bromide) 87.2
  formed: C-Br in CC(C)Br 71.2, C-H in C#CCCC(C)SC 100.8

CSCC(=O)Nc1cccc(C)c1 + O (water) → CSCC(=O)O + Cc1cccc(N)c1: ΔH 5.2 kcal/mol
  broken: C-N in CSCC(=O)Nc1cccc(C)c1 85.5, O-H in O (water) 118.6
  formed: C-O in CSCC(=O)O 108.4, N-H in Cc1cccc(N)c1 90.5

Cc1cccc2ccc(Cc3ccccc3)cc12 + ClCl (chlorine) → ClCc1cccc2ccc(Cc3ccccc3)cc12 + Cl (hydrogen chloride): ΔH -27.2 kcal/mol
  broken: C-H in Cc1cccc2ccc(Cc3ccccc3)cc12 88.9, Cl-Cl in ClCl (chlorine) 57.8
  formed: C-Cl in ClCc1cccc2ccc(Cc3ccccc3)cc12 70.9, H-Cl in Cl (hydrogen chloride) 103.0